Vibrations of CP(C)[C@]1(C(N)=O)S[C@H]2CCNC[C@@H]2[C@H]1C(=O)NC1CCCCC1, C17H30N3O2PS, computed (isolated molecules, harmonic)

Frequencies (harmonic, cm-1): 18, 31, 39, 50, 59, 81, 88, 104, 110, 125, 138, 150, 159, 189, 199, 208, 222, 228, 240, 248, 265, 282, 297, 306, 322, 339, 341, 359, 369, 372, 394, 433, 435, 444, 462, 505, 513, 538, 563, 579, 616, 667, 678, 690, 708, 735, 738, 751, 772, 799, 800, 818, 831, 853, 860, 884, 891, 898, 908, 917, 918, 933, 938, 942, 970, 978, 981, 993, 1018, 1051, 1072, 1078, 1094, 1097, 1119, 1128, 1129, 1139, 1151, 1164, 1169, 1178, 1184, 1221, 1228, 1250, 1274, 1290, 1293, 1302, 1308, 1316, 1326, 1329, 1331, 1340, 1342, 1351, 1354, 1368, 1370, 1373, 1384, 1386, 1388, 1392, 1394, 1401, 1411, 1465, 1478, 1484, 1486, 1491, 1492, 1493, 1494, 1497, 1498, 1503, 1509, 1511, 1588, 1619, 1701, 1729, 3009, 3012, 3018, 3023, 3025, 3027, 3030, 3034, 3034, 3042, 3049, 3060, 3063, 3073, 3076, 3077, 3078, 3081, 3087, 3088, 3089, 3108, 3119, 3122, 3130, 3138, 3506, 3534, 3571, 3712
Zero-point energy: 294.2 kcal/mol
Entropy at 298.15 K (vibrations below 60 cm^-1 counted as 60): 701.2 J/(mol K)
Rotational constants (GHz): 0.282, 0.158, 0.124